Isomers, calculated (isolated molecules, 298.15 K)

C14H26N4O2S (±0.3 kcal/mol)

isomer	enthalpy above the lowest of these (kcal/mol)
NCN(C(=O)[C@@H]1CCCCSCC1)[C@@]1(/C=N/O)CCNC1	0.0
NCN(C(=O)[C@@H]1CCCCSCC1)[C@@]1(/C=N\O)CCNC1	1.6
NCN(C(=O)[C@@H]1CCCCSCC1)[C@]1(/C=N/O)CCNC1	1.9
NCN(C(=O)[C@@H]1CCCCSCC1)[C@]1(/C=N\O)CCNC1	5.4

C14H30N4OS (±0.9 kcal/mol)

isomer	enthalpy above the lowest of these (kcal/mol)
CN[C@@H]1C[C@@H](CC(C)C)N[C@@H]2CC[C@](O)(S)C[C@]12NN	0.0
CN(C)[C@@H](S)N[C@@H]1C[C@H]2CCO[C@H]2[C@@H](N(C)N(C)C)C1	32.3

C6H9NO4 (±0.2 kcal/mol)

isomer	enthalpy above the lowest of these (kcal/mol)
CC(=O)C/C=C/CO[N+](=O)[O-]	0.0
CC(=O)C/C=C\CO[N+](=O)[O-]	0.2

C15H19N3O3S2 (±1 kcal/mol)

isomer	enthalpy above the lowest of these (kcal/mol)
O=S(=O)(Nc1cnoc1Sc1ccccc1)[C@@H]1CCCCCN1	0.0
C=C[C@@]12CCCS[C@]1(S(N)(=O)=O)c1c(ccn1C#CN(C)O)C2	71.1

C16H21NO4 (±0.3 kcal/mol)

isomer	enthalpy above the lowest of these (kcal/mol)
C#C[C@@H]1CO[C@@H](OC)[C@@]1(CCO)Nc1cccc(OC)c1	0.0
C#C[C@@H]1CO[C@H](OC)[C@]1(CCO)Nc1cccc(OC)c1	1.1
C#C[C@@H]1CO[C@@H](OC)[C@]1(CCO)Nc1cccc(OC)c1	1.4
C#C[C@@H]1CO[C@H](OC)[C@@]1(CCO)Nc1cccc(OC)c1	1.5

C4H5BrO2S (±0.18 kcal/mol)

isomer	enthalpy above the lowest of these (kcal/mol)
O=C1O[C@@H](S)C[C@@H]1Br	0.0
O=C1O[C@@H](S)C[C@H]1Br	1.0